Calculated bond strengths (gas phase, 298.15 K, some bonds left out, from a machine-learned potential, ±0.4 kcal/mol):

NC(=O)C1OC1C1CC1:

| bond | radicals formed | bond dissociation enthalpy (kcal/mol) |
| --- | --- | --- |
| C-C | N[C]=O + [CH]1OC1C1CC1 | 94.8 |
| C-H | NC(=O)[C]1OC1C1CC1 + [H] | 102.0 |
| C-H | NC(=O)C1O[C]1C1CC1 + [H] | 102.3 |
| C-N | [NH2] + O=[C]C1OC1C1CC1 | 102.5 |
| C-H | NC(=O)C1OC1[C]1CC1 + [H] | 106.6 |
| C-C | NC(=O)C1[CH]O1 + [CH]1CC1 | 107.1 |
| C-H | NC(=O)C1OC1C1[CH]C1 + [H] | 109.4 |
| N-H | [NH]C(=O)C1OC1C1CC1 + [H] | 114.8 |

NC(=O)C1OC1CCl:

| bond | radicals formed | bond dissociation enthalpy (kcal/mol) |
| --- | --- | --- |
| C-Cl | [CH2]C1OC1C(N)=O + [Cl] | 80.6 |
| C-C | N[C]=O + ClCC1[CH]O1 | 93.7 |
| C-C | NC(=O)C1[CH]O1 + [CH2]Cl | 94.5 |
| C-H | NC(=O)C1OC1[CH]Cl + [H] | 95.5 |
| C-H | NC(=O)[C]1OC1CCl + [H] | 102.6 |
| C-H | NC(=O)C1O[C]1CCl + [H] | 102.6 |
| C-N | [NH2] + O=[C]C1OC1CCl | 103.1 |
| N-H | [NH]C(=O)C1OC1CCl + [H] | 115.6 |

NC(=O)C1OC1F:

| bond | radicals formed | bond dissociation enthalpy (kcal/mol) |
| --- | --- | --- |
| C-C | N[C]=O + FC1[CH]O1 | 93.1 |
| C-N | [NH2] + O=[C]C1OC1F | 103.1 |
| C-H | NC(=O)[C]1OC1F + [H] | 103.7 |
| C-H | NC(=O)C1O[C]1F + [H] | 106.9 |
| N-H | [NH]C(=O)C1OC1F + [H] | 116.8 |
| C-F | NC(=O)C1[CH]O1 + [F] | 121.9 |

NC(=O)C1OC1O:

| bond | radicals formed | bond dissociation enthalpy (kcal/mol) |
| --- | --- | --- |
| C-C | N[C]=O + OC1[CH]O1 | 91.3 |
| C-H | NC(=O)[C]1OC1O + [H] | 100.1 |
| C-N | [NH2] + O=[C]C1OC1O | 100.7 |
| C-H | NC(=O)C1O[C]1O + [H] | 103.3 |
| C-O | NC(=O)C1[CH]O1 + [OH] | 105.7 |
| N-H | [NH]C(=O)C1OC1O + [H] | 114.7 |